## Computed proton affinities (gas phase, 298.15 K, from a machine-learned potential, ±2 kJ/mol)

### CC(=O)NCC(O)CC=O

ion formed            atom  proton affinity (kJ/mol)
CC(=[OH+])NCC(O)CC=O  O     923

### FC(F)c1c[nH]cn1

ion formed           atom  proton affinity (kJ/mol)
FC(F)c1c[nH]c[nH+]1  N     912